Geometry and vibrations, calculated (isolated molecules, Å, at the energy minimum)

**OB(O)[SiH2]OCCc1ccccc1, C8H13BO3Si**

Vibrational wavenumbers, cm⁻¹: 33, 45, 49, 60, 84, 124, 142, 194, 244, 305, 336, 345, 397, 412, 414, 502, 573, 575, 583, 610, 629, 669, 715, 738, 770, 781, 784, 865, 877, 921, 947, 958, 983, 991, 1008, 1017, 1021, 1032, 1052, 1058, 1108, 1140, 1174, 1200, 1221, 1235, 1287, 1310, 1333, 1364, 1372, 1385, 1419, 1483, 1487, 1518, 1534, 1630, 1652, 2213, 2251, 2979, 3044, 3057, 3101, 3171, 3183, 3192, 3200, 3211, 3798, 3811
Zero-point energy: 538 kJ/mol
Entropy at 298.15 K (vibrations below 60 cm^-1 counted as 60): 493.2 J/(mol K)
Rotational constants (GHz): 0.959, 0.526, 0.407

26
OB(O)[SiH2]OCCc1ccccc1 C8H13BO3Si
O 3.470 -0.964 -1.700
B 2.431 -0.456 -0.982
O 1.276 -0.178 -1.647
Si 2.713 -0.138 1.003
O 1.262 0.062 1.771
C 0.356 -1.020 1.890
C -1.070 -0.489 1.875
C -1.426 0.128 0.552
C -1.104 1.459 0.273
C -1.386 2.012 -0.973
C -1.992 1.241 -1.960
C -2.317 -0.084 -1.693
C -2.035 -0.634 -0.447
H 3.248 -1.045 -2.633
H 0.575 0.198 -1.106
H 3.457 1.111 1.254
H 3.457 -1.262 1.620
H 0.488 -1.734 1.067
H 0.549 -1.550 2.826
H -1.167 0.245 2.675
H -1.747 -1.316 2.095
H -0.627 2.056 1.038
H -1.128 3.043 -1.172
H -2.207 1.670 -2.928
H -2.786 -0.690 -2.455
H -2.289 -1.667 -0.246

**CCCC(=O)OC(=O)CS(C)(=O)=O, C7H12O5S**

Vibrational wavenumbers, cm⁻¹: 27, 29, 54, 74, 79, 123, 131, 177, 193, 222, 248, 274, 294, 322, 353, 382, 425, 455, 500, 546, 552, 658, 731, 742, 756, 818, 833, 887, 906, 932, 976, 977, 1000, 1068, 1094, 1121, 1137, 1155, 1192, 1251, 1263, 1270, 1335, 1336, 1360, 1386, 1419, 1425, 1442, 1458, 1460, 1464, 1500, 1510, 1517, 1821, 1839, 3037, 3048, 3060, 3062, 3085, 3099, 3103, 3118, 3123, 3168, 3176, 3178
Zero-point energy: 513 kJ/mol
Entropy at 298.15 K (vibrations below 60 cm^-1 counted as 60): 510.9 J/(mol K)
Rotational constants (GHz): 1.094, 0.444, 0.374

25
CCCC(=O)OC(=O)CS(C)(=O)=O C7H12O5S
C 1.680 -1.970 3.111
C 0.809 -0.798 2.686
C 0.041 -1.115 1.416
C -0.794 0.029 0.941
O -0.891 1.114 1.429
O -1.536 -0.355 -0.171
C -2.018 0.550 -1.076
O -2.993 0.274 -1.711
C -1.203 1.793 -1.339
S 0.395 1.433 -2.057
C 0.000 0.544 -3.528
O 1.088 0.546 -1.168
O 0.974 2.688 -2.421
H 1.079 -2.863 3.287
H 2.413 -2.209 2.340
H 2.220 -1.746 4.029
H 0.106 -0.540 3.479
H 1.422 0.087 2.517
H 0.715 -1.364 0.594
H -0.619 -1.976 1.547
H -0.973 2.336 -0.426
H -1.746 2.422 -2.038
H -0.540 -0.364 -3.270
H -0.585 1.182 -4.183
H 0.956 0.300 -3.986

**COCc1nnoc1P(C)C, C6H11N2O2P**

Vibrational wavenumbers, cm⁻¹: 25, 39, 93, 123, 130, 150, 192, 209, 217, 242, 255, 298, 371, 399, 450, 489, 606, 675, 687, 694, 735, 793, 840, 895, 929, 938, 978, 981, 1008, 1111, 1158, 1184, 1204, 1225, 1303, 1323, 1338, 1362, 1396, 1439, 1465, 1468, 1475, 1481, 1483, 1493, 1502, 1516, 1593, 3010, 3028, 3033, 3043, 3074, 3108, 3126, 3133, 3136, 3142, 3147
Zero-point energy: 454 kJ/mol
Entropy at 298.15 K (vibrations below 60 cm^-1 counted as 60): 465.2 J/(mol K)
Rotational constants (GHz): 1.326, 0.783, 0.562

22
COCc1nnoc1P(C)C C6H11N2O2P
C -0.378 1.829 -2.445
O -1.243 0.939 -1.768
C -0.819 -0.407 -1.878
C 0.431 -0.694 -1.120
N 1.681 -0.738 -1.701
N 2.565 -0.984 -0.850
O 1.914 -1.114 0.430
C 0.609 -0.928 0.212
P -0.613 -1.039 1.556
C 0.525 -1.317 2.964
C -0.963 0.754 1.743
H -0.336 1.593 -3.512
H 0.636 1.793 -2.040
H -0.783 2.827 -2.311
H -1.634 -1.007 -1.474
H -0.668 -0.677 -2.927
H 1.318 -0.573 3.009
H 0.969 -2.307 2.886
H -0.061 -1.277 3.881
H -1.459 1.113 0.842
H -0.055 1.332 1.912
H -1.637 0.883 2.590

**C=Cc1cc(C(=O)O)cc(Br)n1, C8H6BrNO2**

Vibrational wavenumbers, cm⁻¹: 46, 76, 127, 130, 144, 192, 211, 285, 321, 354, 438, 468, 527, 549, 610, 611, 660, 683, 771, 789, 837, 905, 906, 930, 967, 999, 1012, 1057, 1126, 1177, 1190, 1263, 1270, 1329, 1380, 1411, 1457, 1466, 1592, 1636, 1682, 1808, 3161, 3178, 3214, 3244, 3260, 3777
Zero-point energy: 330 kJ/mol
Entropy at 298.15 K (vibrations below 60 cm^-1 counted as 60): 442.9 J/(mol K)
Rotational constants (GHz): 0.770, 0.477, 0.295

18
C=Cc1cc(C(=O)O)cc(Br)n1 C8H6BrNO2
C -3.149 -1.637 -0.192
C -2.082 -1.134 -0.817
C -0.955 -0.502 -0.124
C 0.121 0.006 -0.845
C 1.176 0.597 -0.157
C 2.321 1.136 -0.943
O 2.391 1.104 -2.143
O 3.278 1.668 -0.163
C 1.135 0.669 1.228
C 0.006 0.131 1.844
Br -0.101 0.209 3.733
N -1.002 -0.432 1.221
H -3.953 -2.092 -0.750
H -3.225 -1.597 0.885
H -2.008 -1.176 -1.896
H 0.150 -0.053 -1.923
H 3.967 1.986 -0.760
H 1.930 1.116 1.801

**CON[C@@H](C(=O)O)P(C)C, C5H12NO3P**

Vibrational wavenumbers, cm⁻¹: 47, 55, 94, 116, 142, 162, 200, 212, 229, 239, 251, 305, 320, 363, 439, 567, 628, 688, 696, 733, 762, 805, 840, 870, 879, 918, 936, 980, 1044, 1100, 1124, 1180, 1191, 1235, 1250, 1324, 1326, 1339, 1390, 1453, 1464, 1469, 1472, 1480, 1483, 1495, 1514, 1830, 3024, 3033, 3037, 3057, 3095, 3123, 3129, 3131, 3137, 3149, 3453, 3617
Zero-point energy: 470 kJ/mol
Entropy at 298.15 K (vibrations below 60 cm^-1 counted as 60): 461.6 J/(mol K)
Rotational constants (GHz): 1.688, 0.767, 0.675

22
CON[C@@H](C(=O)O)P(C)C C5H12NO3P
C -0.091 -1.781 3.017
O -0.750 -0.765 2.282
N -0.529 -0.987 0.882
C -0.448 0.328 0.263
C 0.937 0.909 0.450
O 1.184 2.079 0.333
O 1.893 -0.002 0.685
P -0.902 0.147 -1.548
C -1.026 1.918 -1.990
C 0.719 -0.253 -2.309
H -0.483 -2.767 2.767
H 0.985 -1.758 2.840
H -0.293 -1.563 4.062
H -1.375 -1.445 0.550
H -1.172 1.026 0.690
H 1.436 -0.858 0.752
H -1.907 2.352 -1.520
H -1.151 1.987 -3.071
H -0.142 2.476 -1.685
H 1.489 0.481 -2.073
H 0.576 -0.282 -3.389
H 1.050 -1.241 -1.990

**COC(=O)c1cnc(C(=O)O)nc1, C7H6N2O4**

Vibrational wavenumbers, cm⁻¹: 44, 62, 84, 117, 138, 160, 224, 274, 285, 329, 406, 440, 456, 492, 542, 653, 693, 708, 719, 771, 800, 851, 858, 990, 998, 1014, 1060, 1152, 1172, 1187, 1222, 1229, 1278, 1302, 1339, 1406, 1412, 1474, 1488, 1497, 1507, 1601, 1641, 1789, 1857, 3073, 3158, 3191, 3205, 3206, 3653
Zero-point energy: 354 kJ/mol
Entropy at 298.15 K (vibrations below 60 cm^-1 counted as 60): 446.8 J/(mol K)
Rotational constants (GHz): 2.787, 0.373, 0.329

19
COC(=O)c1cnc(C(=O)O)nc1 C7H6N2O4
C -1.214 -2.687 -2.565
O -0.707 -2.007 -1.407
C -0.646 -0.679 -1.531
O -0.978 -0.071 -2.517
C -0.119 -0.028 -0.304
C 0.013 1.354 -0.277
N 0.480 1.985 0.797
C 0.809 1.220 1.842
C 1.337 1.970 3.053
O 1.671 1.433 4.065
O 1.390 3.294 2.868
N 0.725 -0.102 1.926
C 0.258 -0.722 0.842
H -2.227 -2.358 -2.775
H -1.193 -3.740 -2.313
H -0.582 -2.480 -3.424
H -0.264 1.949 -1.137
H 1.064 3.468 1.970
H 0.182 -1.799 0.888